Computed tautomers (isolated molecules, 298.15 K, from a machine-learned potential, ±0.02 eV)

tautomer A,tautomer B,ΔH (A to B) (eV),ΔG (A to B) (eV),B at equilibrium (%)
CCCNS(=O)(=O)C=C(N)O,CCCNS(=O)(=O)CC(N)=O,-0.593,-0.623,>99
CCCNS(=O)(=O)CC(=N)O,CCCNS(=O)(=O)CC(N)=O,-0.536,-0.553,>99
CCCNS(=O)(=O)C=[N+]([O-])O,CCCNS(=O)(=O)C[N+](=O)[O-],-0.529,-0.538,>99
CCCS(=O)(=O)NC=C(O)O,CCCS(=O)(=O)NCC(=O)O,-0.842,-0.851,>99
CCCS(=O)(=O)NC=C(O)OC,CCCS(=O)(=O)NCC(=O)OC,-1.113,-1.119,>99
CCCS(=O)(=O)NC=C(C)O,CCCS(=O)(=O)NCC(C)=O,-0.287,-0.318,>99
C=C(O)CNS(=O)(=O)CCC,CCCS(=O)(=O)NCC(C)=O,-0.491,-0.539,>99
CCCS(=O)(=O)NC=C(N)O,CCCS(=O)(=O)NCC(N)=O,-1.078,-1.059,>99
CCCS(=O)(=O)NCC(=N)O,CCCS(=O)(=O)NCC(N)=O,-0.533,-0.562,>99
CCCS(=O)(=O)NC=[N+]([O-])O,CCCS(=O)(=O)NC[N+](=O)[O-],-0.529,-0.504,>99
CCNS(=O)(=O)C=C(O)OC,CCNS(=O)(=O)CC(=O)OC,-0.734,-0.751,>99